## Heats of reaction, calculated (isolated molecules, 298.15 K, ±1.2 kcal/mol)

| reaction | type | reaction enthalpy (kcal/mol) | Gibbs energy of reaction (kcal/mol) |
| --- | --- | --- | --- |
| CC(C)(C)C(=C(c1nnns1)C(F)F)c1cccc(N)n1 + chlorine (ClCl) -> CC(C)(C)C(=C(c1nnns1)C(F)F)c1cc(Cl)cc(N)n1 + hydrogen chloride (Cl) | chlorination of the aromatic ring | -26.9 | -26.1 |
| CC(C)(C)C(=C(c1nnns1)C(F)F)c1cccc(N)n1 + nitric acid (O[N+](=O)[O-]) -> CC(C)(C)C(=C(c1nnns1)C(F)F)c1ccc([N+](=O)[O-])c(N)n1 + water (O) | nitration of the aromatic ring with nitric acid | -28.4 | -26.7 |